## Calculated reaction thermochemistry (isolated molecules, 298.15 K, ±0.8 kcal/mol)

reaction	ΔH (kcal/mol)	Gibbs energy of reaction (kcal/mol)
CSc1ccc2ccc(C#N)cc2n1 + OO (hydrogen peroxide) ⇌ CS(=O)c1ccc2ccc(C#N)cc2n1 + O (water)	-46.6	-45.1
CSc1ccc2ccc(C#N)cc2n1 + O (water) ⇌ CSc1ccc2ccc(C(N)=O)cc2n1	-18.0	-6.6
SCCC(Cl)Cc1ccccc1 + ClCl (chlorine) ⇌ SCCC(Cl)(Cl)Cc1ccccc1 + Cl (hydrogen chloride)	-27.0	-26.2
SCCC(Cl)Cc1ccccc1 + C (methane) ⇌ CCCS + ClCCc1ccccc1	6.6	3.3
OCc1cc(-c2ccccc2)[nH]n1 + O[N+](=O)[O-] (nitric acid) ⇌ O=[N+]([O-])c1ccccc1-c1cc(CO)n[nH]1 + O (water)	-25.7	-23.9